Conformers of CP(C)[C@@H](O)CO (computed, gas phase, atoms numbered as in the SMILES, hydrogens last, machine-learned potential, ±0.004 eV)

conformer	shape	energy above the lowest (eV)
1	C1-P2-C4-O5 160°; P2-C4-O5-H15 86°; P2-C4-C6-O7 -68°; C4-C6-O7-H18 62°; hydrogen bond O5-H···O7 2.21 Å	0.000
2	C1-P2-C4-O5 55°; P2-C4-O5-H15 170°; P2-C4-C6-O7 179°; C4-C6-O7-H18 167°; hydrogen bond O5-H···O7 2.20 Å	0.011
3	C1-P2-C4-O5 52°; P2-C4-O5-H15 162°; P2-C4-C6-O7 -177°; C4-C6-O7-H18 -76°; hydrogen bond O5-H···O7 2.21 Å	0.014
4	C1-P2-C4-O5 174°; P2-C4-O5-H15 48°; P2-C4-C6-O7 -177°; C4-C6-O7-H18 43°; hydrogen bond O7-H···O5 2.26 Å	0.033
5	C1-P2-C4-O5 -35°; P2-C4-O5-H15 83°; P2-C4-C6-O7 -68°; C4-C6-O7-H18 82°	0.064